**Reaction enthalpies from bond strengths (computed, gas phase, 298.15 K, bond dissociation enthalpies in kcal/mol, ±0.4 kcal/mol)**

OCC=COC[SiH3] + [H][H] (hydrogen) → C[SiH3] + OC=CCO: ΔH -25.9 kcal/mol
  broken: C-O in OCC=COC[SiH3] 57.7, H-H in [H][H] (hydrogen) 104.1
  formed: C-H in C[SiH3] 101.5, O-H in OC=CCO 86.2